## Conformers, computed (gas phase, atoms numbered as in the SMILES, hydrogens last, machine-learned potential, ±0.4 kJ/mol)

### C#C/C=C/C=C/CC

conformer	shape	ΔE (kJ/mol)
1	C3-C4-C5-C6 -180°; C5-C6-C7-C8 -118°	0.0
2	C3-C4-C5-C6 -180°; C5-C6-C7-C8 0°	0.4
3	C3-C4-C5-C6 31°; C5-C6-C7-C8 -119°	13.3

### C#C/C=C\C=C/CC

conformer	shape	ΔE (kJ/mol)
1	C3-C4-C5-C6 180°; C5-C6-C7-C8 113°	0.0
2	C3-C4-C5-C6 -180°; C5-C6-C7-C8 0°	13.0
3	C3-C4-C5-C6 51°; C5-C6-C7-C8 131°	14.0
4	C3-C4-C5-C6 55°; C5-C6-C7-C8 -130°	15.7